# Heats of reaction, calculated (isolated molecules, 298.15 K, ±2 to 5 kJ/mol)

reaction,type,heat of reaction (kJ/mol)
C=CCC(N)CC=O + C → C=CCCN + CCC=O,exchange of groups with methane,22
C=CCC(N)CC=O + BrBr → NC(CC=O)CC(Br)CBr,addition of bromine to the C=C bond,-117
C=CCC(N)CC=O + O → NC(CC=O)CCCO,addition of water to the C=C bond,-46
C=CCC(N)CC=O + [H][H] → C=CCC(N)CCO,hydrogenation of the C=O bond,-79
C=CCC(N)CC=O + [H][H] → CCCC(N)CC=O,hydrogenation of the C=C bond,-123
C=CCC(N)CC=O + NO → C=CCC(N)CC=NO + O,oxime formation,-52
C=CCC(N)CC=O + Br → NC(CC=O)CCCBr,addition of hydrogen bromide to the C=C bond,-72
C=CCC(N)CC=O + O → CC(O)CC(N)CC=O,addition of water to the C=C bond,-53
O=C1CC(Br)CCN1[N+](=O)[O-] + ClCl → O=C1CC(Cl)(Br)CCN1[N+](=O)[O-] + Cl,chlorination of a saturated carbon,-112
O=C1CC(Br)CCN1[N+](=O)[O-] + N → NC1CCN([N+](=O)[O-])C(=O)C1 + Br,exchange of bromine for amino,11
O=C1CC(Br)CCN1[N+](=O)[O-] → O=C1CC=CCN1[N+](=O)[O-] + Br,loss of hydrogen bromide,70
O=C1CC(Br)CCN1[N+](=O)[O-] → O=C1C=CCCN1[N+](=O)[O-] + Br,loss of hydrogen bromide,59
O=C1CC(Br)CCN1[N+](=O)[O-] + ClCl → O=C1C(Cl)C(Br)CCN1[N+](=O)[O-] + Cl,chlorination of a saturated carbon,-107
O=C1CC(Br)CCN1[N+](=O)[O-] + Cl → O=C1CC(Cl)CCN1[N+](=O)[O-] + Br,exchange of bromine for chlorine,7
COc1ccc(C(C)(C)C)nc1 + ClCl → COc1cnc(C(C)(C)C)c(Cl)c1 + Cl,chlorination of the aromatic ring,-108
COc1ccc(C(C)(C)C)nc1 + ClCl → CC(C)(C)c1ccc(OCCl)cn1 + Cl,chlorination of a saturated carbon,-129
COc1ccc(C(C)(C)C)nc1 + ClCl → COc1ccc(C(C)(C)CCl)nc1 + Cl,chlorination of a saturated carbon,-127
COc1ccc(C(C)(C)C)nc1 + C → CC(C)C + COc1ccc(C)nc1,exchange of groups with methane,15
COc1ccc(C(C)(C)C)nc1 + ClCl → COc1cnc(C(C)(C)C)cc1Cl + Cl,chlorination of the aromatic ring,-117
COc1ccc(C(C)(C)C)nc1 + O[N+](=O)[O-] → COc1cnc(C(C)(C)C)c([N+](=O)[O-])c1 + O,nitration of the aromatic ring with nitric acid,-97
COc1ccc(C(C)(C)C)nc1 + O[N+](=O)[O-] → COc1ccc(C(C)(C)C)nc1[N+](=O)[O-] + O,nitration of the aromatic ring with nitric acid,-111
OCCc1ccn[nH]1 → C=Cc1ccn[nH]1 + O,loss of water,36
OCCc1ccn[nH]1 + ClCl → OCCc1[nH]ncc1Cl + Cl,chlorination of the aromatic ring,-114
OCCc1ccn[nH]1 + C → CCc1ccn[nH]1 + CO,exchange of groups with methane,33
OCCc1ccn[nH]1 + ClCl → OCCc1cc(Cl)n[nH]1 + Cl,chlorination of the aromatic ring,-118
OCCc1ccn[nH]1 + C → CCO + Cc1ccn[nH]1,exchange of groups with methane,19
OCCc1ccn[nH]1 + ClCl → OCC(Cl)c1ccn[nH]1 + Cl,chlorination of a saturated carbon,-124
OCCc1ccn[nH]1 → O=CCc1ccn[nH]1 + [H][H],loss of hydrogen from the alcohol,79
OCCc1ccn[nH]1 + ClCl → OC(Cl)Cc1ccn[nH]1 + Cl,chlorination of a saturated carbon,-141
COC(=O)COC(=O)c1cccc(C(=O)OC)c1 + ClCl → COC(=O)COC(=O)c1cc(Cl)cc(C(=O)OC)c1 + Cl,chlorination of the aromatic ring,-118
COC(=O)COC(=O)c1cccc(C(=O)OC)c1 + ClCl → COC(=O)c1cccc(C(=O)OC(Cl)C(=O)OC)c1 + Cl,chlorination of a saturated carbon,-104
COC(=O)COC(=O)c1cccc(C(=O)OC)c1 + C → COC(=O)COC=O + COC(=O)c1cccc(C)c1,exchange of groups with methane,41
COC(=O)COC(=O)c1cccc(C(=O)OC)c1 + O[N+](=O)[O-] → COC(=O)COC(=O)c1cccc(C(=O)OC)c1[N+](=O)[O-] + O,nitration of the aromatic ring with nitric acid,-79
COC(=O)COC(=O)c1cccc(C(=O)OC)c1 + O → CO + COC(=O)COC(=O)c1cccc(C(=O)O)c1,hydrolysis of the C(=O)-O bond,21
COC(=O)COC(=O)c1cccc(C(=O)OC)c1 + ClCl → COC(=O)COC(=O)c1ccc(Cl)c(C(=O)OC)c1 + Cl,chlorination of the aromatic ring,-98
COC(=O)COC(=O)c1cccc(C(=O)OC)c1 + C → CCOC(=O)c1cccc(C(=O)OC)c1 + COC=O,exchange of groups with methane,23
COC(=O)COC(=O)c1cccc(C(=O)OC)c1 + ClCl → COC(=O)c1cccc(C(=O)OCC(=O)OCCl)c1 + Cl,chlorination of a saturated carbon,-109
C=Cc1cc(C=O)[nH]n1 + O → O=Cc1cc(CCO)n[nH]1,addition of water to the C=C bond,-35
C=Cc1cc(C=O)[nH]n1 + Br → CC(Br)c1cc(C=O)[nH]n1,addition of hydrogen bromide to the C=C bond,-66
C=Cc1cc(C=O)[nH]n1 + OO → C=Cc1cc(C(=O)O)[nH]n1 + O,oxidation of the C(=O)-H group with hydrogen peroxide,-364
C=Cc1cc(C=O)[nH]n1 + ClCl → C=Cc1n[nH]c(C=O)c1Cl + Cl,chlorination of the aromatic ring,-106
C=Cc1cc(C=O)[nH]n1 + Cl → O=Cc1cc(CCCl)n[nH]1,addition of hydrogen chloride to the C=C bond,-53
C=Cc1cc(C=O)[nH]n1 + CN → C=Cc1cc(C=NC)[nH]n1 + O,imine formation with methylamine,-28
C=Cc1cc(C=O)[nH]n1 + O → CC(O)c1cc(C=O)[nH]n1,addition of water to the C=C bond,-39